**Conformers, calculated (isolated molecules, atoms numbered as in the SMILES, hydrogens last, ±0.1 kcal/mol)**

C=C[C@@H](CO)C[C@H](N)C=C

conformer,shape,ΔE (kcal/mol)
1,C1-C2-C3-C4 122°; C2-C3-C4-O5 -157°; C3-C4-O5-H17 -23°; C2-C3-C6-C7 -169°; C3-C6-C7-N8 -52°; hydrogen bond O5-H···N8 1.92 Å,0.00
2,C1-C2-C3-C4 123°; C2-C3-C4-O5 74°; C3-C4-O5-H17 80°; C2-C3-C6-C7 -176°; C3-C6-C7-N8 79°; hydrogen bond O5-H···N8 2.00 Å,0.66
3,C1-C2-C3-C4 110°; C2-C3-C4-O5 61°; C3-C4-O5-H17 -74°; C2-C3-C6-C7 64°; C3-C6-C7-N8 -172°,1.66
4,C1-C2-C3-C4 104°; C2-C3-C4-O5 -63°; C3-C4-O5-H17 51°; C2-C3-C6-C7 146°; C3-C6-C7-N8 -176°,1.95
5,C1-C2-C3-C4 124°; C2-C3-C4-O5 65°; C3-C4-O5-H17 72°; C2-C3-C6-C7 -179°; C3-C6-C7-N8 -55°,2.31

CC(N)N

conformer,shape,ΔE (kcal/mol)
1,C1-C2-N3-H9 61°; C1-C2-N4-H11 -61°,0.00
2,C1-C2-N3-H9 55°; C1-C2-N4-H11 64°,0.35
3,C1-C2-N3-H9 -177°; C1-C2-N4-H11 -180°,3.11
4,C1-C2-N3-H9 -54°; C1-C2-N4-H11 53°,4.38

NC[C@@H]1NC(=O)[C@@H]1c1ccc(Cl)cc1

conformer,shape,ΔE (kcal/mol)
1,H15-N1-C2-C3 -73°; N1-C2-C3-N4 -63°; C5-C7-C8-C9 -179°,0.00
2,H15-N1-C2-C3 166°; N1-C2-C3-N4 177°; C5-C7-C8-C9 160°,0.02
3,H15-N1-C2-C3 77°; N1-C2-C3-N4 -65°; C5-C7-C8-C9 -179°,0.69
4,H15-N1-C2-C3 -165°; N1-C2-C3-N4 45°; C5-C7-C8-C9 -168°,1.25